Conformers of C=C([C@H]1CCNC1)[Si](C)(C)[C@H](O[C@@H](C)S)[N+](=O)[O-], calculated (isolated molecules, atoms numbered as in the SMILES, hydrogens last, from a machine-learned potential, ±0.004 eV):

conformer: shape | ΔE (eV)
1: C1-C2-C3-C4 -24°; C1-C2-Si8-C9 -132°; C2-Si8-C11-O12 80°; Si8-C11-O12-C13 166°; C11-O12-C13-C14 168° | 0.000
2: C1-C2-C3-C4 -42°; C1-C2-Si8-C9 -130°; C2-Si8-C11-O12 77°; Si8-C11-O12-C13 168°; C11-O12-C13-C14 167° | 0.054
3: C1-C2-C3-C4 -125°; C1-C2-Si8-C9 106°; C2-Si8-C11-O12 -165°; Si8-C11-O12-C13 165°; C11-O12-C13-C14 169° | 0.059
4: C1-C2-C3-C4 -120°; C1-C2-Si8-C9 -142°; C2-Si8-C11-O12 73°; Si8-C11-O12-C13 159°; C11-O12-C13-C14 166° | 0.096
5: C1-C2-C3-C4 -23°; C1-C2-Si8-C9 162°; C2-Si8-C11-O12 -73°; Si8-C11-O12-C13 170°; C11-O12-C13-C14 176° | 0.139